Bonds broken and formed, calculated (isolated molecules, 298.15 K, bond dissociation enthalpies in kcal/mol, machine-learned potential, ±0.5 kcal/mol)

FCC=CC=Nc1ccc(F)cc1 + ClCl -> Cl + Fc1ccc(N=CC=CC(F)Cl)cc1: ΔH -30.2 kcal/mol
  broken: H-C in FCC=CC=Nc1ccc(F)cc1 79.0, Cl-Cl in ClCl 57.8
  formed: H-Cl in Cl 103.0, C-Cl in Fc1ccc(N=CC=CC(F)Cl)cc1 64.0

N#CCC=CC=N + F -> N=CF + C=CCC#N: ΔH 8.9 kcal/mol
  broken: C-C in N#CCC=CC=N 103.9, F-H in F 136.3
  formed: C-F in N=CF 118.9, C-H in C=CCC#N 112.4